# Computed conformers (isolated molecules, atoms numbered as in the SMILES, hydrogens last, ±0.004 eV)

## C#CC/C=C\C1CC1

conformer,shape,ΔE (eV)
1,C2-C3-C4-C5 113°; C4-C5-C6-C7 -120°,0.000
2,C2-C3-C4-C5 -122°; C4-C5-C6-C7 -76°,0.025
3,C2-C3-C4-C5 -116°; C4-C5-C6-C7 -39°,0.101

## C#CC/C=C/C1CCC1

conformer,shape,ΔE (eV)
1,C2-C3-C4-C5 0°; C4-C5-C6-C7 128°,0.000
2,C2-C3-C4-C5 123°; C4-C5-C6-C7 -130°,0.021
3,C2-C3-C4-C5 0°; C4-C5-C6-C7 53°,0.092

## C#CC/C=C/[C@@H]1CO1

conformer,shape,ΔE (eV)
1,C2-C3-C4-C5 0°; C4-C5-C6-C7 71°,0.000
2,C2-C3-C4-C5 -122°; C4-C5-C6-C7 -152°,0.011
3,C2-C3-C4-C5 121°; C4-C5-C6-C7 69°,0.036
4,C2-C3-C4-C5 0°; C4-C5-C6-C7 -85°,0.127
5,C2-C3-C4-C5 120°; C4-C5-C6-C7 -84°,0.148

## C#CC/C=C\[C@@H]1CO1

conformer,shape,ΔE (eV)
1,C2-C3-C4-C5 -134°; C4-C5-C6-C7 -148°,0.000
2,C2-C3-C4-C5 -123°; C4-C5-C6-C7 71°,0.035
3,C2-C3-C4-C5 128°; C4-C5-C6-C7 97°,0.038
4,C2-C3-C4-C5 117°; C4-C5-C6-C7 -59°,0.053

## C#CC/C=C/Cl

conformer,shape,ΔE (eV)
1,C2-C3-C4-C5 0°,0.000
2,C2-C3-C4-C5 122°,0.034

## C#CC/C=C/N

conformer,shape,ΔE (eV)
1,C2-C3-C4-C5 4°; C4-C5-N6-H12 149°,0.000
2,C2-C3-C4-C5 121°; C4-C5-N6-H12 146°,0.016
3,C2-C3-C4-C5 -119°; C4-C5-N6-H12 147°,0.023